Conformers (calculated, gas phase, atoms numbered as in the SMILES, hydrogens last, ±0.4 kJ/mol)

S[C@@H](c1ccccc1)c1ccc(Cl)cc1:

conformer: shape | relative energy (kJ/mol)
1: H16-S1-C2-C3 -172°; S1-C2-C3-C4 39°; S1-C2-C9-C10 120° | 0.0
2: H16-S1-C2-C3 46°; S1-C2-C3-C4 -124°; S1-C2-C9-C10 141° | 0.3

S[C@@H](c1ccccc1)c1ccco1:

1: H14-S1-C2-C3 -83°; S1-C2-C3-C4 -137°; S1-C2-C9-C10 -115° | 0.0
2: H14-S1-C2-C3 50°; S1-C2-C3-C4 61°; S1-C2-C9-C10 123° | 0.2

c1ccc(Cc2ccco2)cc1 (2-benzylfuran):

1: C3-C4-C5-C6 -91°; C4-C5-C6-C7 1° | 0.0
2: C3-C4-C5-C6 -73°; C4-C5-C6-C7 112° | 2.3
3: C3-C4-C5-C6 -63°; C4-C5-C6-C7 -101° | 3.2

c1ccc(Cc2cccs2)cc1 (2-benzylthiophene):

1: C3-C4-C5-C6 -98°; C4-C5-C6-C7 17° | 0.0
2: C3-C4-C5-C6 -75°; C4-C5-C6-C7 103° | 1.1
3: C3-C4-C5-C6 74°; C4-C5-C6-C7 66° | 2.7

CC#CCC(=O)Oc1ccccc1:

1: C3-C4-C5-O6 2°; C4-C5-O7-C8 180°; C5-O7-C8-C9 -62° | 0.0
2: C3-C4-C5-O6 113°; C4-C5-O7-C8 177°; C5-O7-C8-C9 123° | 0.4
3: C3-C4-C5-O6 112°; C4-C5-O7-C8 177°; C5-O7-C8-C9 -60° | 0.4
4: C3-C4-C5-O6 111°; C4-C5-O7-C8 178°; C5-O7-C8-C9 72° | 1.0
5: C3-C4-C5-O6 63°; C4-C5-O7-C8 179°; C5-O7-C8-C9 112° | 3.2

CC(=O)CCC(=O)Oc1ccccc1:

1: C1-C2-C4-C5 168°; C2-C4-C5-C6 -63°; C4-C5-C6-O7 -18°; C5-C6-O8-C9 -176°; C6-O8-C9-C10 70° | 0.0
2: C1-C2-C4-C5 -176°; C2-C4-C5-C6 63°; C4-C5-C6-O7 26°; C5-C6-O8-C9 177°; C6-O8-C9-C10 121° | 0.2
3: C1-C2-C4-C5 156°; C2-C4-C5-C6 -66°; C4-C5-C6-O7 -5°; C5-C6-O8-C9 -179°; C6-O8-C9-C10 122° | 1.7
4: C1-C2-C4-C5 180°; C2-C4-C5-C6 -57°; C4-C5-C6-O7 151°; C5-C6-O8-C9 174°; C6-O8-C9-C10 117° | 4.5
5: C1-C2-C4-C5 -180°; C2-C4-C5-C6 -180°; C4-C5-C6-O7 0°; C5-C6-O8-C9 -180°; C6-O8-C9-C10 -106° | 6.3